Bonds broken and formed (computed, isolated molecules, 298.15 K, bond dissociation enthalpies in kJ/mol, ±2 kJ/mol)

Cc1nonc1CO + ammonia (N) → methylamine (CN) + OCc1cnon1: ΔH 70.2 kJ/mol
  broken: C-C in Cc1nonc1CO 475.4, N-H in ammonia (N) 448.6
  formed: C-N in methylamine (CN) 352.4, C-H in OCc1cnon1 501.4